Conformers of O=C(N[C@@H]1[C@@H]2CCNC[C@H]2C[C@H]2CCS[C@H]21)O/N=C\c1nn[nH]n1 (calculated, gas phase, atoms numbered as in the SMILES, hydrogens last, ±0.4 kJ/mol):

conformer,shape,ΔE (kJ/mol)
1,O1-C2-N3-C4 9°; C2-N3-C4-C5 -147°; O1-C2-O17-N18 7°; C2-O17-N18-C19 -176°; N18-C19-C20-N21 179°; N3 on C4 axial; C6 on C5 equatorial; C9 on C10 equatorial; C13 on C12 equatorial; S15 on C16 axial; C4 on C5 equatorial; C11 on C10 equatorial,0.0
2,O1-C2-N3-C4 16°; C2-N3-C4-C5 -165°; O1-C2-O17-N18 7°; C2-O17-N18-C19 -75°; N18-C19-C20-N21 -7°; N3 on C4 axial; C6 on C5 equatorial; C9 on C10 equatorial; C13 on C12 equatorial; S15 on C16 axial; C4 on C5 equatorial; C11 on C10 equatorial,0.8
3,O1-C2-N3-C4 4°; C2-N3-C4-C5 77°; O1-C2-O17-N18 -177°; C2-O17-N18-C19 -179°; N18-C19-C20-N21 -179°; N3 on C4 axial; C6 on C5 equatorial; C9 on C10 equatorial; C13 on C12 equatorial; S15 on C16 axial; C4 on C5 equatorial; C11 on C10 equatorial,3.9
4,O1-C2-N3-C4 173°; C2-N3-C4-C5 -148°; O1-C2-O17-N18 -7°; C2-O17-N18-C19 170°; N18-C19-C20-N21 -178°,16.6
5,O1-C2-N3-C4 -5°; C2-N3-C4-C5 -76°; O1-C2-O17-N18 -3°; C2-O17-N18-C19 178°; N18-C19-C20-N21 -179°,19.1